Conformers (calculated, isolated molecules, atoms numbered as in the SMILES, hydrogens last, ±0.1 kcal/mol)

**C=C(C)[C@H]1CC[C@@H]1Br**

conformer: shape; relative energy (kcal/mol)
- 1: C1-C2-C4-C5 11°; 0.00
- 2: C1-C2-C4-C5 0°; 2.68
- 3: C1-C2-C4-C5 -177°; 5.61

**C=C(C)[C@H]1CC[C@H]1C#N**

- 1: C1-C2-C4-C5 11°; 0.00
- 2: C1-C2-C4-C5 -6°; 0.75
- 3: C1-C2-C4-C5 136°; 1.24
- 4: C1-C2-C4-C5 151°; 1.28

**C=C(C)[C@H]1CC[C@@H]1C#N**

- 1: C1-C2-C4-C5 11°; 0.00
- 2: C1-C2-C4-C5 138°; 1.08
- 3: C1-C2-C4-C5 1°; 2.15
- 4: C1-C2-C4-C5 131°; 2.72

**C=C(C)[C@H]1CC[C@H]1C(F)F**

conformer: shape | relative energy (kcal/mol)
- 1: C1-C2-C4-C5 -1°; C6-C7-C8-F9 177° | 0.00
- 2: C1-C2-C4-C5 -1°; C6-C7-C8-F9 40° | 0.78
- 3: C1-C2-C4-C5 -12°; C6-C7-C8-F9 -61° | 0.84
- 4: C1-C2-C4-C5 157°; C6-C7-C8-F9 40° | 2.97
- 5: C1-C2-C4-C5 -137°; C6-C7-C8-F9 -53° | 3.17